Geometry, calculated (isolated molecules, Å, at the energy minimum):

CO[C@H]1O[C@H](NO)[C@@H](C(F)(F)F)[C@]2([C@H](O)NN)OC[C@@]12C, C10H18F3N3O5

39
CO[C@H]1O[C@H](NO)[C@@H](C(F)(F)F)[C@]2([C@H](O)NN)OC[C@@]12C C10H18F3N3O5
C -3.2424 1.0681 0.7698
O -1.8642 1.1154 1.0899
C -1.3341 -0.1238 1.4120
O -1.5530 -1.1420 0.4325
C -0.7184 -1.3893 -0.7320
N -0.8953 -2.7585 -1.1134
O -0.3698 -3.6319 -0.1061
C 0.7941 -1.0566 -0.5703
C 1.5642 -1.1875 -1.8741
F 2.7896 -0.6689 -1.7472
F 0.9843 -0.6367 -2.9347
F 1.7427 -2.4923 -2.1659
C 0.8173 0.2514 0.1985
C 0.3544 1.5009 -0.5970
O -0.7087 1.2661 -1.4731
N 1.5017 1.9265 -1.3941
N 1.1169 3.0884 -2.1303
O 1.9889 0.7503 0.9269
C 1.1128 1.0566 2.0641
C 0.1575 -0.0332 1.5665
C 0.6263 -1.3293 2.2422
H -3.5798 2.0966 0.6925
H -3.4021 0.5566 -0.1779
H -3.8048 0.5560 1.5560
H -1.8456 -0.5271 2.2932
H -1.1187 -0.8043 -1.5529
H -1.8918 -2.9467 -1.1056
H 0.2732 -4.1436 -0.6035
H 1.2481 -1.8156 0.0612
H 0.0556 2.2775 0.1162
H -0.6182 1.9722 -2.1291
H 2.2787 2.1110 -0.7727
H 1.2915 3.9399 -1.6069
H 1.6670 3.1144 -2.9757
H 1.6138 0.8622 3.0094
H 0.7496 2.0810 2.0213
H 0.3442 -1.2619 3.2947
H 0.1646 -2.2189 1.8237
H 1.7096 -1.4231 2.1919

Rotational constants (GHz): 0.377, 0.346, 0.264

CO[C@H]1O[C@H](NO)[C@@H](C(F)(F)F)[C@@]2([C@H](O)NN)OC[C@]12C, C10H18F3N3O5

39
CO[C@H]1O[C@H](NO)[C@@H](C(F)(F)F)[C@@]2([C@H](O)NN)OC[C@]12C C10H18F3N3O5
C 2.9582 0.7921 -2.4974
O 2.4351 -0.2363 -1.6737
C 1.4890 0.2232 -0.7742
O 0.2870 0.6610 -1.4614
C -0.9172 -0.1393 -1.5232
N -1.8891 0.6251 -2.2465
O -2.0416 1.9119 -1.6615
C -1.4675 -0.5121 -0.1154
C -2.2975 -1.7792 -0.1081
F -3.4371 -1.5885 -0.7809
F -1.7062 -2.8437 -0.6666
F -2.6243 -2.1165 1.1407
C -0.2592 -0.4244 0.8230
C -0.3315 1.0223 1.3773
O 0.9105 1.4789 1.8864
N -1.3701 0.9985 2.3785
N -1.4119 2.2734 3.0352
O 0.0157 -1.2922 1.9519
C 1.4484 -1.2091 1.6244
C 1.0559 -0.8698 0.1701
C 1.0527 -2.2256 -0.5457
H 3.3590 1.6068 -1.8889
H 2.1927 1.1860 -3.1652
H 3.7589 0.3495 -3.0809
H 1.8469 1.1198 -0.2671
H -0.7455 -1.0319 -2.1221
H -1.5450 0.7804 -3.1888
H -1.1419 2.2612 -1.5962
H -2.1878 0.2534 0.1696
H -0.6571 1.7028 0.5909
H 0.7008 2.3351 2.2773
H -1.1593 0.2580 3.0375
H -2.3814 2.5492 3.0994
H -1.0604 2.1882 3.9806
H 1.9296 -2.1745 1.7586
H 1.9316 -0.4277 2.1977
H 0.6321 -2.2160 -1.5440
H 2.0952 -2.5238 -0.6446
H 0.5324 -2.9663 0.0534

Rotational constants (GHz): 0.353, 0.307, 0.264

CC#COC(=O)C(=O)n1nnnc1[N+](=O)[O-], C6H3N5O5

19
CC#COC(=O)C(=O)n1nnnc1[N+](=O)[O-] C6H3N5O5
C -0.8826 3.1374 -3.2345
C -1.0911 2.0521 -2.2813
C -1.2516 1.1577 -1.5000
O -1.4738 0.1430 -0.6713
C -0.6171 0.0348 0.3620
O 0.2925 0.7584 0.6238
C -1.0184 -1.1514 1.2317
O -2.1138 -1.5909 1.3386
N 0.0659 -1.6203 2.0578
N -0.1332 -1.8790 3.3733
N 1.0110 -2.1934 3.8656
N 1.9922 -2.1657 2.9146
C 1.3820 -1.7950 1.8330
N 1.9711 -1.7243 0.5128
O 3.1691 -1.5853 0.4396
O 1.1756 -1.8357 -0.4171
H -0.8763 2.7525 -4.2518
H 0.0710 3.6250 -3.0460
H -1.6724 3.8801 -3.1509

Rotational constants (GHz): 1.054, 0.335, 0.281

N=C(O)CN, C2H6N2O

11
N=C(O)CN C2H6N2O
N -0.9844 -0.6516 1.2957
C -0.1325 0.1828 0.8808
O 0.3059 1.1833 1.6757
C 0.5296 0.2374 -0.4708
N -0.0977 -0.7003 -1.3877
H -1.1601 -1.3283 0.5572
H -0.1351 1.0584 2.5242
H 1.5742 -0.0421 -0.3338
H 0.5241 1.2790 -0.8036
H -0.9420 -0.3071 -1.7796
H 0.5182 -0.9114 -2.1581

Rotational constants (GHz): 10.079, 3.893, 2.903

C=CCS(=O)(=O)c1n[nH]cc1Cl, C6H7ClN2O2S

19
C=CCS(=O)(=O)c1n[nH]cc1Cl C6H7ClN2O2S
C -2.3582 0.4952 -0.5439
C -1.8418 0.7502 0.6568
C -1.1973 -0.3030 1.4937
S 0.5404 0.0042 1.7421
O 1.0919 -1.1324 2.4123
O 0.6975 1.3212 2.2692
C 1.1578 -0.0020 0.0931
N 1.6225 1.1161 -0.4538
N 1.9955 0.7517 -1.6819
C 1.7806 -0.5560 -1.9536
C 1.2304 -1.0841 -0.8102
Cl 0.7284 -2.6961 -0.5730
H -2.8136 1.2757 -1.1350
H -2.3416 -0.5040 -0.9603
H -1.8510 1.7534 1.0623
H -1.5868 -0.3302 2.5135
H -1.2799 -1.2959 1.0530
H 2.3999 1.4433 -2.2868
H 2.0253 -1.0073 -2.8975

Rotational constants (GHz): 0.895, 0.640, 0.618

C=CC(=O)CCC(=O)CN, C7H11NO2

21
C=CC(=O)CCC(=O)CN C7H11NO2
C 3.3919 -0.9795 -1.1889
C 2.1363 -1.2581 -1.5471
C 0.9518 -0.5082 -1.0741
O -0.1597 -0.8354 -1.4483
C 1.1383 0.6606 -0.1293
C -0.1963 1.2994 0.2038
C -1.0878 0.3442 0.9725
O -0.6304 -0.4332 1.7808
C -2.5749 0.4430 0.7008
N -3.4239 -0.4290 1.4807
H 4.2205 -1.5618 -1.5642
H 3.6247 -0.1700 -0.5121
H 1.9100 -2.0733 -2.2217
H 1.6156 0.2952 0.7812
H 1.8179 1.3826 -0.5846
H -0.7067 1.6325 -0.6991
H -0.0419 2.1760 0.8375
H -2.7142 0.2425 -0.3636
H -2.8702 1.4857 0.8511
H -3.2023 -0.3225 2.4625
H -3.1986 -1.3909 1.2622

Rotational constants (GHz): 3.076, 0.658, 0.630